Computed isomers (isolated molecules, 298.15 K)

C10H13NO2S (±0.2 kcal/mol)

isomer: relative enthalpy (kcal/mol)
CS(=O)(=O)C/N=C/Cc1ccccc1: 0.0
CS(=O)(=O)C/N=C\Cc1ccccc1: 2.6

C7H9FO3 (±0.5 kcal/mol)

CC(=O)CCC(=O)C(=O)CF: 0.0
COC(=O)C/C=C\C(=O)CF: 4.3

C10H16N4O2S2 (±0.3 kcal/mol)

CS(=O)(=O)[C@H]1NC[C@@H](S)CN1/C=C/n1cccn1: 0.0
CS(=O)(=O)[C@H]1NC[C@@H](S)CN1/C=C\n1cccn1: 2.0
CS(=O)(=O)[C@H]1NC[C@H](S)CN1/C=C\n1cccn1: 2.4
CS(=O)(=O)[C@H]1NC[C@H](S)CN1/C=C/n1cccn1: 3.6

C11H17NO2S2 (±0.7 kcal/mol)

CC(C)(C)c1cccc(S(=O)(=O)NCS)c1: 0.0
CC(C)(C)[C@@H]1C[C@H](S(=O)(=O)c2cncs2)C1: 21.7

C10H18 (±0.5 kcal/mol)

C=C[C@H]1CCCC[C@@H]1CC: 0.0
C=C[C@H]1CCC[C@@H]1C(C)C: 4.3
C[C@H]1CCC[C@@H](C2CC2)C1: 4.4
C[C@H]1CCCC[C@@H]1C1CC1: 5.3
CC[C@H]1CCC[C@@H]1C1CC1: 11.0
C=C[C@H](CC)C[C@@H](C)C=C: 18.6
C=CCC[C@H](C=C)C(C)C: 19.8
C#CCC(C)(C)C(C)(C)C: 29.1

C13H13F (±0.6 kcal/mol)

C=CCC(=C)/C=C/c1ccc(F)cc1: 0.0
Fc1ccc([C@H]2C=C2C2CCC2)cc1: 36.6